Conformers (calculated, gas phase, atoms numbered as in the SMILES, hydrogens last, from a machine-learned potential, ±0.4 kJ/mol):

C=COB(OB(O)O)[C@H]1OCN[C@]2(OC3CC3)CCCN[C@H]12

conformer	shape	ΔE (kJ/mol)
1	C1-C2-O3-B4 -177°; C2-O3-B4-O5 9°; O3-B4-O5-B6 -136°; B4-O5-B6-O7 27°; O5-B6-O7-H26 -4°; B4 on C9 axial; O14 on C13 axial; C18 on C13 equatorial; N21 on C22 axial; N12 on C13 axial; O14 on C13 equatorial; C9 on C22 equatorial; hydrogen bond O7-H···O14 1.82 Å	0.0
2	C1-C2-O3-B4 176°; C2-O3-B4-O5 -1°; O3-B4-O5-B6 -164°; B4-O5-B6-O7 34°; O5-B6-O7-H26 -3°; hydrogen bond O7-H···N21 1.80 Å	18.1
3	C1-C2-O3-B4 -179°; C2-O3-B4-O5 6°; O3-B4-O5-B6 157°; B4-O5-B6-O7 157°; O5-B6-O7-H26 177°; B4 on C9 axial; O14 on C13 axial; C18 on C13 equatorial; N21 on C22 axial; N12 on C13 axial; O14 on C13 equatorial; C9 on C22 equatorial	22.6
4	C1-C2-O3-B4 -73°; C2-O3-B4-O5 172°; O3-B4-O5-B6 18°; B4-O5-B6-O7 -150°; O5-B6-O7-H26 -177°; B4 on C9 axial; O14 on C13 axial; C18 on C13 equatorial; N21 on C22 axial; N12 on C13 axial; O14 on C13 equatorial; C9 on C22 equatorial	39.6
5	C1-C2-O3-B4 -175°; C2-O3-B4-O5 -3°; O3-B4-O5-B6 165°; B4-O5-B6-O7 144°; O5-B6-O7-H26 172°	41.2

C=COB(OB(O)O)[C@H]1OCN[C@@]2(OC3CC3)CCCN[C@H]12

conformer	shape	ΔE (kJ/mol)
1	C1-C2-O3-B4 -140°; C2-O3-B4-O5 -162°; O3-B4-O5-B6 164°; B4-O5-B6-O7 156°; O5-B6-O7-H26 178°; B4 on C9 equatorial; O14 on C13 axial; C18 on C13 equatorial; N21 on C22 equatorial; N12 on C13 equatorial; O14 on C13 axial; C9 on C22 equatorial; hydrogen bond O8-H···O10 1.86 Å	0.0
2	C1-C2-O3-B4 174°; C2-O3-B4-O5 0°; O3-B4-O5-B6 178°; B4-O5-B6-O7 -111°; O5-B6-O7-H26 -175°	10.9
3	C1-C2-O3-B4 158°; C2-O3-B4-O5 173°; O3-B4-O5-B6 1°; B4-O5-B6-O7 1°; O5-B6-O7-H26 -1°	17.9
4	C1-C2-O3-B4 176°; C2-O3-B4-O5 -176°; O3-B4-O5-B6 -22°; B4-O5-B6-O7 143°; O5-B6-O7-H26 176°; B4 on C9 equatorial; O14 on C13 axial; C18 on C13 equatorial; N21 on C22 equatorial; N12 on C13 equatorial; O14 on C13 axial; C9 on C22 equatorial	20.8

Cc1nnnn1/C(=N/OCOc1ncncn1)[C@H](F)OB(O)O

conformer	shape	ΔE (kJ/mol)
1	N5-N6-C7-N8 -124°; C7-N8-O9-C10 173°; N8-O9-C10-O11 -74°; O9-C10-O11-C12 -180°; C10-O11-C12-N13 -177°	0.0
2	N5-N6-C7-N8 -149°; C7-N8-O9-C10 150°; N8-O9-C10-O11 -72°; O9-C10-O11-C12 -76°; C10-O11-C12-N13 -9°	3.3
3	N5-N6-C7-N8 -125°; C7-N8-O9-C10 170°; N8-O9-C10-O11 -74°; O9-C10-O11-C12 -179°; C10-O11-C12-N13 3°	16.8
4	N5-N6-C7-N8 -150°; C7-N8-O9-C10 168°; N8-O9-C10-O11 -74°; O9-C10-O11-C12 -180°; C10-O11-C12-N13 2°	17.3

CO[C@](O)(COC(C)=O)Cc1ccccc1

conformer	shape	ΔE (kJ/mol)
1	C1-O2-C3-O4 -60°; O2-C3-O4-H20 -81°; O2-C3-C5-O6 172°; C3-C5-O6-C7 -85°; C5-O6-C7-C8 -178°; hydrogen bond O4-H···O9 2.00 Å	0.0
2	C1-O2-C3-O4 50°; O2-C3-O4-H20 -103°; O2-C3-C5-O6 -177°; C3-C5-O6-C7 -89°; C5-O6-C7-C8 -174°; hydrogen bond O4-H···O9 1.97 Å	4.3
3	C1-O2-C3-O4 -51°; O2-C3-O4-H20 -74°; O2-C3-C5-O6 29°; C3-C5-O6-C7 68°; C5-O6-C7-C8 178°; hydrogen bond O4-H···O9 1.83 Å	5.8
4	C1-O2-C3-O4 65°; O2-C3-O4-H20 65°; O2-C3-C5-O6 -46°; C3-C5-O6-C7 -131°; C5-O6-C7-C8 176°	6.1
5	C1-O2-C3-O4 55°; O2-C3-O4-H20 72°; O2-C3-C5-O6 -172°; C3-C5-O6-C7 -178°; C5-O6-C7-C8 179°	6.9